Bond strengths (computed, isolated molecules, 298.15 K, ±1.9 kJ/mol)

**C=CC1CCCC(O)O1**

bond  radicals formed          bond dissociation enthalpy (kJ/mol)
C-H   C=C[C]1CCCC(O)O1 + [H]   344
C-H   C=CC1CCC[C](O)O1 + [H]   395
C-C   [CH]=C + OC1CCC[CH]O1    413
C-H   C=CC1C[CH]CC(O)O1 + [H]  418
C-O   C=CC1CCC[CH]O1 + [OH]    418
C-H   C=CC1[CH]CCC(O)O1 + [H]  422
C-H   C=CC1CC[CH]C(O)O1 + [H]  424
O-H   C=CC1CCCC([O])O1 + [H]   444
C-H   C=[C]C1CCCC(O)O1 + [H]   458
C-H   [CH]=CC1CCCC(O)O1 + [H]  467

**CC=NCCO**

bond  radicals formed     bond dissociation enthalpy (kJ/mol)
C-C   [CH2]N=CC + [CH2]O  323
C-N   CC=[N] + [CH2]CO    323
C-H   CC=N[CH]CO + [H]    363
C-H   [CH2]C=NCCO + [H]   381
C-C   [CH3] + [CH]=NCCO   383
C-H   CC=NC[CH]O + [H]    397
C-O   [CH2]CN=CC + [OH]   403
C-H   C[C]=NCCO + [H]     407
O-H   CC=NCC[O] + [H]     445

**C#Cc1nc(C)cs1**

bond  radicals formed          bond dissociation enthalpy (kJ/mol)
C-H   C#Cc1nc([CH2])cs1 + [H]  381
C-C   C#Cc1n[c]cs1 + [CH3]     448
C-H   C#Cc1nc(C)[c]s1 + [H]    494
C-H   [C]#Cc1nc(C)cs1 + [H]    544
C-C   [C]#C + Cc1cs[c]n1       572

**C=CCNCC1CC1**

bond  radicals formed        bond dissociation enthalpy (kJ/mol)
C-N   [CH2]C=C + [NH]CC1CC1  285
C-H   C=C[CH]NCC1CC1 + [H]   323
C-N   C=CC[NH] + [CH2]C1CC1  338
C-H   C=CCN[CH]C1CC1 + [H]   382
C-C   [CH2]NCC=C + [CH]1CC1  383
C-C   [CH]=C + [CH2]NCC1CC1  388
N-H   C=CC[N]CC1CC1 + [H]    400
C-H   C=CCNC[C]1CC1 + [H]    447
C-H   C=[C]CNCC1CC1 + [H]    452
C-H   C=CCNCC1[CH]C1 + [H]   456
C-H   [CH]=CCNCC1CC1 + [H]   465

**COCC#CC(=O)OC**

bond  radicals formed          bond dissociation enthalpy (kJ/mol)
C-O   C[O] + [CH2]C#CC(=O)OC   299
C-H   CO[CH]C#CC(=O)OC + [H]   338
C-O   [CH3] + COC(=O)C#CC[O]   358
C-O   COCC#CC([O])=O + [CH3]   368
C-O   COCC#C[C]=O + C[O]       404
C-H   [CH2]OCC#CC(=O)OC + [H]  407
C-H   [CH2]OC(=O)C#CCOC + [H]  416
C-C   [CH2]OC + [C]#CC(=O)OC   505
C-C   [C]#CCOC + CO[C]=O       513

**NNc1nnsn1**

bond  radicals formed      bond dissociation enthalpy (kJ/mol)
N-N   [NH2] + [NH]c1nnsn1  259
N-H   N[N]c1nnsn1 + [H]    325
N-H   [NH]Nc1nnsn1 + [H]   347
C-N   [NH]N + [c]1nnsn1    392